# Vibrations, computed (isolated molecules, harmonic)

## FC(F)(F)[C@@H]1C[C@H]2OCC[C@]21NCc1nccnn1, C11H13F3N4O

Frequencies (harmonic, cm-1): 19, 41, 55, 90, 96, 123, 139, 164, 182, 211, 245, 258, 304, 320, 348, 373, 427, 448, 458, 493, 534, 562, 619, 635, 652, 656, 698, 732, 781, 797, 805, 820, 860, 874, 878, 932, 949, 974, 998, 1003, 1015, 1027, 1031, 1044, 1074, 1084, 1100, 1111, 1126, 1135, 1162, 1178, 1186, 1195, 1206, 1224, 1251, 1258, 1261, 1264, 1293, 1296, 1325, 1334, 1363, 1379, 1400, 1403, 1414, 1457, 1481, 1495, 1504, 1523, 1526, 1581, 1602, 2989, 3037, 3059, 3068, 3090, 3095, 3103, 3118, 3133, 3160, 3179, 3210, 3533
Zero-point energy: 650 kJ/mol
Entropy at 298.15 K (vibrations below 60 cm^-1 counted as 60): 533.2 J/(mol K)
Rotational constants (GHz): 0.614, 0.263, 0.212

## O=CCOC(=O)CC(F)F, C5H6F2O3

Frequencies (harmonic, cm-1): 30, 54, 91, 100, 140, 171, 290, 310, 350, 384, 507, 560, 596, 679, 751, 806, 873, 908, 930, 1068, 1101, 1114, 1128, 1154, 1225, 1255, 1301, 1353, 1394, 1405, 1409, 1449, 1462, 1467, 1796, 1815, 2946, 3066, 3080, 3125, 3131, 3146
Zero-point energy: 299 kJ/mol
Entropy at 298.15 K (vibrations below 60 cm^-1 counted as 60): 420.8 J/(mol K)
Rotational constants (GHz): 3.352, 0.615, 0.584

## C[Si](C)(C)[C@@H](Oc1nn[nH]n1)Oc1ncc(CCCO)o1, C11H19N5O4Si

Frequencies (harmonic, cm-1): 7, 19, 26, 34, 47, 52, 62, 73, 96, 132, 138, 142, 151, 156, 160, 172, 180, 196, 218, 232, 250, 273, 301, 314, 331, 358, 391, 425, 514, 528, 546, 550, 628, 637, 685, 688, 703, 710, 722, 725, 744, 753, 770, 777, 800, 809, 825, 844, 872, 873, 880, 890, 948, 959, 995, 1023, 1031, 1045, 1060, 1083, 1105, 1111, 1153, 1157, 1170, 1188, 1203, 1250, 1276, 1278, 1291, 1293, 1299, 1316, 1331, 1360, 1373, 1390, 1392, 1396, 1426, 1427, 1454, 1458, 1461, 1467, 1470, 1478, 1478, 1486, 1509, 1514, 1569, 1645, 1674, 3025, 3030, 3031, 3033, 3034, 3050, 3070, 3080, 3098, 3112, 3112, 3113, 3116, 3120, 3122, 3124, 3274, 3666, 3843
Zero-point energy: 828 kJ/mol
Entropy at 298.15 K (vibrations below 60 cm^-1 counted as 60): 681.5 J/(mol K)
Rotational constants (GHz): 0.375, 0.181, 0.135